## Deprotonation enthalpies (computed, gas phase, 298.15 K, ±0.4 kcal/mol)

### CC(Cl)C(=O)O

{"ion_formed": "CC(Cl)C(=O)[O-]", "atom": "O", "deprotonation_enthalpy_kcal_per_mol": 336.2}
{"ion_formed": "C[C-](Cl)C(=O)O", "atom": "C", "deprotonation_enthalpy_kcal_per_mol": 360.8}

### CC(S)C(=O)O

{"ion_formed": "CC([S-])C(=O)O", "atom": "S", "deprotonation_enthalpy_kcal_per_mol": 332.6}
{"ion_formed": "CC(S)C(=O)[O-]", "atom": "O", "deprotonation_enthalpy_kcal_per_mol": 335.8}
{"ion_formed": "C[C-](S)C(=O)O", "atom": "C", "deprotonation_enthalpy_kcal_per_mol": 357.0}

### CCCC(C)C(=O)O

{"ion_formed": "CCCC(C)C(=O)[O-]", "atom": "O", "deprotonation_enthalpy_kcal_per_mol": 344.6}
{"ion_formed": "CCC[C-](C)C(=O)O", "atom": "C", "deprotonation_enthalpy_kcal_per_mol": 369.6}

### CCCC(O)C(=O)O

{"ion_formed": "CCCC(O)C(=O)[O-]", "atom": "O", "deprotonation_enthalpy_kcal_per_mol": 333.5}
{"ion_formed": "CCC[C-](O)C(=O)O", "atom": "C", "deprotonation_enthalpy_kcal_per_mol": 367.9}